**Reaction enthalpies from bond strengths, computed (gas phase, 298.15 K, bond dissociation enthalpies in kcal/mol, ±0.7 kcal/mol)**

C=CCNC(=O)c1cccc(C(C)(C)C)c1 + CCl → CC(=O)c1cccc(C(C)(C)C)c1 + C=CCNCl: ΔH 35.2 kcal/mol
  broken: C-N in C=CCNC(=O)c1cccc(C(C)(C)C)c1 96.5, C-Cl in CCl 83.6
  formed: C-C in CC(=O)c1cccc(C(C)(C)C)c1 84.9, N-Cl in C=CCNCl 60.0